Calculated conformers of COC(=O)[C@H]1CCCC[C@H]1C(F)(F)F (gas phase, atoms numbered as in the SMILES, hydrogens last, ±0.4 kJ/mol):

conformer: shape, relative energy (kJ/mol)
- 1: C1-O2-C3-O4 -3°; O2-C3-C5-C6 129°; C9-C10-C11-F12 60°; C3 on C5 axial; C11 on C10 equatorial, 0.00
- 2: C1-O2-C3-O4 -4°; O2-C3-C5-C6 171°; C9-C10-C11-F12 64°; C3 on C5 equatorial; C11 on C10 axial, 4.89
- 3: C1-O2-C3-O4 3°; O2-C3-C5-C6 -67°; C9-C10-C11-F12 61°; C3 on C5 axial; C11 on C10 equatorial, 6.75
- 4: C1-O2-C3-O4 3°; O2-C3-C5-C6 -19°; C9-C10-C11-F12 -55°; C3 on C5 equatorial; C11 on C10 axial, 7.88
- 5: C1-O2-C3-O4 2°; O2-C3-C5-C6 -13°; C9-C10-C11-F12 -59°; C3 on C5 equatorial; C11 on C10 axial, 8.08